Calculated geometry (isolated molecules, Å, at the energy minimum)

27
C8H15OPS2
C -0.1801 1.5106 1.8180
C 2.1755 -2.0339 -1.3318
C -0.0407 -2.8554 -2.8299
C 0.7335 3.6305 0.8073
C 0.0451 0.6716 -0.7812
O -2.6172 1.7556 2.8151
H 0.4755 -2.3628 -3.6545
H 2.5518 -3.0554 -1.2749
H 0.2598 -3.9018 -2.8001
S -1.9554 1.0202 1.7095
S 0.8646 0.4938 0.7624
H -1.1148 -2.8206 -3.0073
H -0.8463 3.5489 2.1893
C -0.0894 -0.3634 -1.6221
H -1.2332 -0.6869 3.2092
H 2.5100 -1.5790 -2.2639
H -0.5427 -0.1686 -2.5894
H 0.1011 1.2625 2.8459
H 1.4755 3.0970 0.2290
C -0.1168 2.9948 1.6098
H 2.5865 -1.4760 -0.4921
H -2.7836 -1.0417 2.4029
H -0.2858 1.6703 -1.0380
H 0.7095 4.7073 0.7312
H -1.2533 -1.2632 1.5044
P 0.3400 -2.0782 -1.2103
C -1.7691 -0.6763 2.2615
SMILES: C=C[C@H](S/C=C\P(C)C)[S@@](C)=O

33
C14H16NPS
H -0.9076 0.9360 2.9638
C 2.6720 -1.2285 -0.9184
H 3.3388 -2.0748 -0.8452
C 0.4749 -0.0527 5.4568
C 0.3900 -0.2573 -1.1368
C 1.0077 2.5326 4.5739
H 1.4551 -0.2437 1.3870
C -2.9522 -0.5908 -5.7804
C -2.1422 -1.5342 -3.6686
C -1.2881 0.5968 -4.4311
H 0.9277 -2.3907 -1.0482
C 0.4409 0.0831 1.5933
H -0.0583 2.7013 4.7343
H -1.3650 -2.2412 -1.8071
N -3.6255 -0.6578 -6.7204
C -2.1185 -0.5085 -4.6161
C 0.1158 0.6138 2.7787
C -0.4974 -0.3504 -2.3522
C -1.3351 -1.4509 -2.5448
H -0.5469 0.3128 5.5692
H 3.1139 -0.2407 -0.8980
H -2.7914 -2.3845 -3.8176
P 1.3584 0.7951 4.0841
S -0.7239 -0.2035 0.3214
H 0.9361 0.6857 -1.1669
H 0.4512 -1.1247 5.2682
C -0.4854 0.6692 -3.3016
H 1.3620 3.2090 3.7978
H 0.1566 1.5272 -3.1560
H -1.2772 1.3882 -5.1662
H 1.5431 2.7611 5.4954
C 1.3554 -1.3951 -1.0362
H 1.0152 0.1181 6.3879
SMILES: C=C[C@H](S/C=C/P(C)C)c1ccc(C#N)cc1

33
C14H16NPS
C -1.1930 -0.7086 -3.3685
H 2.0096 -1.6367 -1.2220
H -1.1329 3.9209 1.7086
H 2.1333 1.0445 -0.6475
H 1.5125 0.5608 3.5870
C -1.2038 -0.7286 -0.5820
H 0.5555 1.6351 4.6077
C -2.3240 -0.2893 -2.6681
P -0.1540 1.7783 2.3001
C 1.0738 1.5548 3.6521
C 0.9306 1.9341 0.8521
H 0.0600 -3.2848 0.4894
C -2.3270 -0.3002 -1.2715
C 1.7891 -4.0880 -0.3965
C -3.4817 0.1640 -3.3834
H -1.1948 -0.7003 0.4995
S 1.5541 -0.7074 0.9443
H -1.1230 3.6773 3.4524
C 0.9490 -3.0983 -0.1022
C -0.0757 -1.1394 -2.6676
H 1.8660 2.3021 3.6090
H 1.6057 -5.0966 -0.0570
H 0.3684 4.1655 2.6262
H -3.2023 0.0369 -0.7357
C 1.1500 -1.6804 -0.5515
H -1.1940 -0.6926 -4.4484
C 1.5537 0.9072 0.2588
N -4.4169 0.5304 -3.9603
C -0.5342 3.5595 2.5436
H 1.0337 2.9158 0.3985
C -0.0699 -1.1570 -1.2738
H 2.6809 -3.9116 -0.9832
H 0.8012 -1.4673 -3.2103
SMILES: C=C[C@H](S/C=C\P(C)C)c1ccc(C#N)cc1

34
C13H18NPS
P 3.7390 2.5901 -0.1852
H -4.5170 -5.0151 -0.1363
C -3.1061 -2.9279 -0.7082
H 5.2130 1.4703 -1.8125
H 5.5671 1.2189 0.7318
C -3.5256 -2.4385 1.6046
H 4.6746 2.0816 2.0009
C 5.0830 2.1607 0.9948
S 0.5736 -0.4840 -0.2192
H -4.0268 -2.6624 2.5374
H 4.0274 2.5335 -2.5973
H -2.0926 3.1939 -1.0700
H 5.8307 2.9538 0.9916
H 3.4172 0.0843 -0.3026
N -4.6788 -4.2885 0.5408
C -1.5561 1.1911 -0.6913
C 4.6993 2.4307 -1.7468
H -0.9837 0.5816 1.2625
C -3.7609 -3.2382 0.4861
H -1.5590 2.8095 0.6575
C -2.0031 -1.0437 0.3386
C 2.8559 1.0128 -0.2131
H -3.2791 -3.5377 -1.5856
H -4.8151 -4.6711 1.4613
C -1.7438 2.4660 -0.3524
H -1.7364 -1.6327 -1.7109
H 5.4383 3.2306 -1.7964
C 1.5182 0.9816 -0.1402
H -1.7416 0.8592 -1.7063
C -2.6556 -1.3593 1.5269
H -2.4835 -0.7534 2.4071
C -1.0812 0.1465 0.2673
H 0.9497 1.9022 -0.0576
C -2.2411 -1.8466 -0.7775
SMILES: C=C[C@H](S/C=C/P(C)C)c1ccc(N)cc1

34
C13H18NPS
C 3.2641 2.7888 2.4494
H 3.1674 3.6226 3.1448
N -5.6127 -2.2023 0.1490
H 0.0107 -0.7975 -1.9267
H 0.7212 -2.5428 0.5055
C 0.7839 -2.1862 -0.5162
H -2.1743 -1.0772 -2.6291
H -4.5453 -1.5653 -2.1991
C -2.0073 -1.6170 0.6988
C -2.4959 -1.3071 -1.6215
C 1.9873 0.6862 -0.4103
H 4.1538 4.2296 0.0955
C -3.3438 -1.8883 0.9477
C -3.8363 -1.5789 -1.3815
H -5.9169 -2.0297 1.0926
H 2.6621 4.7122 -0.7387
C -1.5611 -1.3243 -0.5905
P 2.1722 3.0824 0.9967
C 2.7506 1.7342 -0.0667
H 3.7762 1.7490 -0.4275
H 2.2500 -3.5887 -1.0852
H -6.2596 -1.8170 -0.5184
H 4.3108 2.6875 2.1586
S 0.3289 0.4615 0.0961
H 1.6988 -2.4125 -2.4009
H -3.6701 -2.1151 1.9546
H 2.9464 1.8805 2.9585
C 3.0981 4.4721 0.2295
H 2.3891 -0.1182 -1.0162
H -1.3054 -1.6212 1.5225
C -0.1075 -1.0398 -0.8700
C -4.2774 -1.8717 -0.0910
H 3.0169 5.3520 0.8671
C 1.6250 -2.7576 -1.3773
SMILES: C=C[C@H](S/C=C\P(C)C)c1ccc(N)cc1